## Enthalpies of isomers, calculated (isolated molecules, 298.15 K)

### C9H13NO2S (±0.2 kcal/mol)

isomer: enthalpy above the lowest of these (kcal/mol)
C=C[C@H]1C[C@@H]2[C@@H](CC[C@H]2[N+](=O)[O-])S1: 0.0
C=C[C@H]1C[C@H]2[C@H](CC[C@H]2[N+](=O)[O-])S1: 0.7
C=C[C@H]1C[C@@H]2[C@H](CC[C@H]2[N+](=O)[O-])S1: 7.3
C=C[C@H]1C[C@H]2[C@@H](CC[C@H]2[N+](=O)[O-])S1: 7.7

### C11H14O3 (±0.2 kcal/mol)

CC(C)CC(=O)/C=C(\O)c1ccco1: 0.0
CC(C)CC(=O)/C=C(/O)c1ccco1: 11.2

### C13H25N3OS (±0.8 kcal/mol)

CN(CNC(=O)N[C@H]1CCCCS1)C1CCCC1: 0.0
CN(C)[C@H]1[C@H]2CSCCN[C@H]2CCC[C@@H]1C(N)=O: 14.9
C1C[C@H](OC2CCSCC2)N[C@@H]2CNCN[C@H]2C1: 22.0
C1CNCS[C@H](N[C@@H]2CC[C@H]3COCN[C@H]3C2)C1: 23.2
CC[C@]12[C@H](S)CCC[C@@]1(C=O)C[C@H](NN)N[C@H]2C: 38.9

### C10H12N6O4 (±0.3 kcal/mol)

CNc1nnc2c(c1/C(=C\C=N\O)[N+](=O)[O-])[C@H](NO)C2: 0.0
CNc1nnc2c(c1/C(=C\C=N/O)[N+](=O)[O-])[C@H](NO)C2: 1.4
CNc1nnc2c(c1/C(=C/C=N/O)[N+](=O)[O-])[C@H](NO)C2: 3.4
CNc1nnc2c(c1/C(=C/C=N\O)[N+](=O)[O-])[C@H](NO)C2: 3.5

### C4H8N3OP (±0.4 kcal/mol)

CP(C)Oc1nnc[nH]1: 0.0
CP(C)CC(=O)N=[N+]=[N-]: 26.7

### C13H18N4O3 (±0.3 kcal/mol)

CC(=O)N[C@H]1CCCCC[C@@H]1OC(=O)c1ncncn1: 0.0
CC(=O)N[C@H]1CCCCC[C@H]1OC(=O)c1ncncn1: 0.1

### C12H20ClF2N (±0.7 kcal/mol)

CC[C@]1(N)C[C@H]2C[C@@H](Cl)C[C@@H]2[C@@H](C(F)F)C1: 0.0
CC[C@]1(Cl)CC[C@H]2CCCN[C@@]2(C(F)F)C1: 3.0
CC(C)(C)[C@]1(F)C[C@H](F)[C@H]2NCC[C@H](Cl)[C@H]21: 6.7

### C11H14O2 (±0.6 kcal/mol)

CC(=O)Oc1cccc(C(C)C)c1: 0.0
CC(C)CC(=O)Oc1ccccc1: 2.0
CC(C)(C)c1cc(O)cc(C=O)c1: 7.6
CCC(=O)[C@H](O)Cc1ccccc1: 8.8
COc1cccc(CCC(C)=O)c1: 17.2
C=C(C)C[C@H](O)Oc1ccccc1: 24.0
COC[C@H](C=O)Cc1ccccc1: 28.1
COC/C(O)=C/Cc1ccccc1: 33.3
c1ccc(OCCC[C@H]2CO2)cc1: 46.9
C#C[C@H](C=C)C[C@@H](C=C)OC(C)=O: 70.6
C#CCC[C@H](C)OC(=O)CC#CC: 77.3
COOc1cccc(CC2CC2)c1: 98.1